## Effects of one substituent (computed, gas phase, 298.15 K, machine-learned potential, ±0.5 kcal/mol)

### Bond dissociation enthalpy

| substituent | molecule | product | bond dissociation enthalpy (kcal/mol) |
| --- | --- | --- | --- |
| formyl | NCCCCCC=O | NC[CH]CCCC=O + [H] | 98.9 |
| cyano | N#CCCCCCN | N#CCCC[CH]CN + [H] | 98.9 |
| trifluoromethyl | NCCCCCC(F)(F)F | NC[CH]CCCC(F)(F)F + [H] | 99.0 |
| tert-butyl | CC(C)(C)CCCCCN | CC(C)(C)CCC[CH]CN + [H] | 99.1 |
| ethynyl | C#CCCCCCN | C#CCCC[CH]CN + [H] | 99.1 |
| methylthio | CSCCCCCN | CSCCC[CH]CN + [H] | 99.1 |
| acetoxy | CC(=O)OCCCCCN | CC(=O)OCCC[CH]CN + [H] | 99.2 |
| ethyl | CCCCCCCN | CCCCC[CH]CN + [H] | 99.3 |

| substituent | molecule | product | bond dissociation enthalpy (kcal/mol) |
| --- | --- | --- | --- |
| methyl | CCC(=O)Nc1cccc(Cc2ccccc2)c1 | CCC(=O)Nc1[c]c(Cc2ccccc2)ccc1 + [H] | 113.0 |
| H | CC(=O)Nc1cccc(Cc2ccccc2)c1 | CC(=O)Nc1[c]c(Cc2ccccc2)ccc1 + [H] | 113.3 |
| fluoro | O=C(CF)Nc1cccc(Cc2ccccc2)c1 | O=C(CF)Nc1[c]c(Cc2ccccc2)ccc1 + [H] | 113.4 |
| hydroxy | O=C(CO)Nc1cccc(Cc2ccccc2)c1 | O=C(CO)Nc1[c]c(Cc2ccccc2)ccc1 + [H] | 113.5 |
| chloro | O=C(CCl)Nc1cccc(Cc2ccccc2)c1 | O=C(CCl)Nc1[c]c(Cc2ccccc2)ccc1 + [H] | 113.5 |
| mercapto | O=C(CS)Nc1cccc(Cc2ccccc2)c1 | O=C(CS)Nc1[c]c(Cc2ccccc2)ccc1 + [H] | 113.5 |
| amino | NCC(=O)Nc1cccc(Cc2ccccc2)c1 | NCC(=O)Nc1[c]c(Cc2ccccc2)ccc1 + [H] | 113.6 |
| bromo | O=C(CBr)Nc1cccc(Cc2ccccc2)c1 | O=C(CBr)Nc1[c]c(Cc2ccccc2)ccc1 + [H] | 113.7 |

### Deprotonation enthalpy

| substituent | molecule | product | deprotonation enthalpy (kcal/mol) |
| --- | --- | --- | --- |
| nitro | CN(C)C1CC(=O)N([N+](=O)[O-])C1 | CN(C)C1[CH-]C(=O)N([N+](=O)[O-])C1 | 348.0 |
| cyano | CN(C)C1CC(=O)N(C#N)C1 | CN(C)C1[CH-]C(=O)N(C#N)C1 | 350.3 |
| acetoxy | CC(=O)ON1CC(N(C)C)CC1=O | CC(=O)ON1CC(N(C)C)[CH-]C1=O | 353.4 |
| trifluoromethyl | CN(C)C1CC(=O)N(C(F)(F)F)C1 | CN(C)C1[CH-]C(=O)N(C(F)(F)F)C1 | 355.6 |
| hydroxymethyl | CN(C)C1CC(=O)N(CO)C1 | CN(C)C1[CH-]C(=O)N(CO)C1 | 366.1 |
| dimethylamino | CN(C)C1CC(=O)N(N(C)C)C1 | CN(C)C1[CH-]C(=O)N(N(C)C)C1 | 368.0 |
| methyl | CN1CC(N(C)C)CC1=O | CN1CC(N(C)C)[CH-]C1=O | 371.4 |
| cyclopropyl | CN(C)C1CC(=O)N(C2CC2)C1 | CN(C)C1[CH-]C(=O)N(C2CC2)C1 | 371.4 |